# Geometry and vibrations (computed, gas phase, Å, at the energy minimum)

## CCc1nncc(O)c1C(C)(C)SC, C10H16N2OS

30
CCc1nncc(O)c1C(C)(C)SC C10H16N2OS
H 0.5458 -3.9861 -0.3840
C -0.6692 0.7126 2.9443
C 1.9334 0.5637 -2.2627
C 0.5715 -0.6114 1.2182
C -0.5487 0.5237 -0.8939
C 0.0663 -0.6404 -0.1082
C 0.5459 -3.0014 0.0625
H -0.6196 1.5587 3.6283
H -2.2301 -0.7467 -1.5037
H 2.2143 -0.3709 -1.7829
H 0.8673 1.5011 1.6325
H 0.6195 2.2531 -0.2390
N 0.9890 -2.8995 1.2983
O -0.3152 -2.2233 -1.9355
H -0.2967 -1.4125 -2.4820
C 0.6272 0.5789 2.1459
C 0.0881 -1.9159 -0.6877
C -2.0449 0.2455 -1.0999
H -0.8964 2.0238 0.6467
H 2.2327 1.4071 -1.6451
H -1.5346 0.8510 2.2955
H -0.8338 -0.1925 3.5265
H -0.9177 2.6118 -1.0133
H 2.4295 0.6380 -3.2274
H -2.5509 0.3247 -0.1378
S 0.1655 0.6154 -2.6006
H 1.4399 0.3699 2.8382
N 1.0122 -1.6997 1.8660
H -2.4737 0.9870 -1.7749
C -0.4168 1.9342 -0.3242

Vibrational wavenumbers, cm⁻¹: 38, 67, 81, 120, 152, 169, 193, 221, 226, 247, 263, 284, 292, 316, 361, 364, 406, 418, 436, 508, 542, 558, 584, 611, 656, 693, 714, 742, 801, 810, 828, 927, 929, 954, 968, 982, 987, 1017, 1043, 1071, 1089, 1097, 1137, 1163, 1186, 1209, 1253, 1293, 1318, 1325, 1359, 1367, 1407, 1409, 1427, 1432, 1451, 1474, 1486, 1491, 1495, 1501, 1505, 1512, 1519, 1536, 1575, 1613, 3037, 3038, 3049, 3055, 3092, 3112, 3113, 3124, 3128, 3142, 3143, 3149, 3151, 3178, 3198, 3445
Zero-point energy: 660 kJ/mol
Entropy at 298.15 K (vibrations below 60 cm^-1 counted as 60): 498.7 J/(mol K)
Rotational constants (GHz): 0.799, 0.576, 0.432

## CCc1nncc2c(N(C)C)scc12, C10H13N3S

27
CCc1nncc2c(N(C)C)scc12 C10H13N3S
C -1.2353 -0.8410 -0.0565
H -2.3735 -3.3705 0.0643
H 2.4337 1.6362 -2.3381
N -2.3535 -1.3182 0.6158
C 1.2853 1.7617 -0.5525
H -3.2169 -2.2567 -1.0377
N -0.2510 2.5811 1.0146
C -2.1579 -1.5090 2.0514
H -1.8344 1.4581 1.5753
H 3.8861 1.6374 0.3573
C -0.9408 1.4783 0.9635
H 4.6498 1.4180 -1.2195
N 0.8995 2.7122 0.2537
H 2.7453 3.0559 -1.3385
C 0.5615 0.5277 -0.6819
H -3.9304 -2.6624 0.5285
H 1.5293 -0.6733 -2.2799
S -0.3952 -1.7531 -1.2597
H -1.5365 -2.3899 2.2545
C 2.5586 1.9845 -1.3105
C -2.9966 -2.4672 0.0065
H 3.5515 0.1883 -0.5901
H -3.1285 -1.6454 2.5240
C 0.7822 -0.5471 -1.5155
C 3.7336 1.2609 -0.6529
H -1.6775 -0.6379 2.4844
C -0.5885 0.3715 0.1395

Vibrational wavenumbers, cm⁻¹: 56, 58, 67, 137, 144, 164, 205, 206, 225, 261, 285, 306, 328, 373, 380, 467, 487, 519, 534, 556, 575, 627, 651, 704, 792, 802, 835, 884, 902, 933, 946, 957, 988, 1048, 1076, 1090, 1103, 1122, 1158, 1176, 1222, 1251, 1278, 1312, 1318, 1362, 1380, 1411, 1447, 1459, 1466, 1489, 1491, 1497, 1504, 1506, 1506, 1512, 1514, 1536, 1545, 1612, 2966, 2986, 3041, 3044, 3091, 3100, 3107, 3124, 3128, 3140, 3161, 3171, 3255
Zero-point energy: 575 kJ/mol
Entropy at 298.15 K (vibrations below 60 cm^-1 counted as 60): 485.0 J/(mol K)
Rotational constants (GHz): 1.154, 0.440, 0.345

## CCc1nncc2nc(N(C)C)c(O)cc12, C11H14N4O

30
CCc1nncc2nc(N(C)C)c(O)cc12 C11H14N4O
C 1.2135 0.1248 -0.9739
H -3.5218 1.1290 2.7346
O 2.5115 0.5478 1.0010
H 3.3906 0.2451 -3.4670
H 0.2043 0.7451 2.2171
C -1.0832 0.4265 0.4752
H -3.1004 -1.3050 2.9857
H 4.0832 -1.3183 -1.7564
C -2.3714 0.5505 1.0780
C -2.5243 0.7317 2.5602
N -3.4887 0.4804 0.3887
N 2.4446 -0.0225 -1.6440
H 1.9168 1.2077 -3.2488
H -2.3393 0.0053 -2.6376
C 0.1496 0.5291 1.1603
C 1.2961 0.3956 0.4309
H 1.7894 -0.5189 -3.6044
H -1.3671 -1.0234 3.1312
C 3.0618 -1.3288 -1.3820
N -3.4633 0.2791 -0.9585
N 0.0841 0.0705 -1.6283
C 2.3749 0.2381 -3.0772
H 3.1384 0.6400 0.2686
H 3.0809 -1.5331 -0.3139
C -2.3111 0.1636 -1.5673
H -2.4617 -0.4379 4.3846
C -2.3496 -0.5874 3.3121
C -1.0609 0.2266 -0.9082
H 2.5087 -2.1304 -1.8823
H -1.8055 1.4692 2.9216

Vibrational wavenumbers, cm⁻¹: 49, 69, 80, 116, 142, 164, 195, 216, 238, 262, 267, 277, 293, 332, 391, 418, 427, 451, 486, 496, 558, 582, 609, 624, 654, 669, 711, 785, 798, 812, 819, 903, 906, 944, 952, 975, 1010, 1072, 1076, 1095, 1097, 1123, 1165, 1190, 1221, 1236, 1239, 1273, 1280, 1318, 1342, 1370, 1391, 1413, 1414, 1433, 1447, 1458, 1489, 1491, 1492, 1505, 1506, 1509, 1510, 1521, 1533, 1608, 1617, 1672, 3004, 3026, 3041, 3051, 3098, 3107, 3107, 3124, 3129, 3140, 3152, 3186, 3213, 3694
Zero-point energy: 645 kJ/mol
Entropy at 298.15 K (vibrations below 60 cm^-1 counted as 60): 498.5 J/(mol K)
Rotational constants (GHz): 0.991, 0.364, 0.284

## CCc1nncc2ncnnc12, C7H7N5

19
CCc1nncc2ncnnc12 C7H7N5
H 1.5964 -3.3289 1.9810
H -2.3039 0.6727 0.9202
H -2.6368 1.3857 -0.6648
C -2.1898 1.5681 0.3113
C 1.1434 -1.3130 -0.4913
C 0.0521 0.8461 -0.5119
H -0.2836 2.1286 1.1447
H 1.8672 -1.8347 -2.4740
N 0.6478 -1.5071 2.1444
H -2.7366 2.3764 0.7925
C 1.3531 -1.0908 -1.8797
N 0.2912 0.9726 -1.7944
C 1.2908 -2.4625 1.4125
N 1.5691 -2.4331 0.1296
N 0.9505 -0.0112 -2.4893
N 0.2373 -0.4284 1.5430
C -0.7145 1.9405 0.1626
C 0.4748 -0.3157 0.2112
H -0.6087 2.8345 -0.4476

Vibrational wavenumbers, cm⁻¹: 62, 91, 170, 174, 207, 285, 314, 402, 435, 452, 504, 548, 579, 623, 713, 730, 794, 852, 859, 923, 934, 953, 979, 991, 1047, 1076, 1098, 1146, 1162, 1285, 1290, 1301, 1351, 1363, 1407, 1426, 1439, 1472, 1487, 1508, 1514, 1545, 1609, 1626, 3046, 3074, 3118, 3131, 3139, 3192, 3213
Zero-point energy: 375 kJ/mol
Entropy at 298.15 K (vibrations below 60 cm^-1 counted as 60): 402.2 J/(mol K)
Rotational constants (GHz): 1.478, 0.976, 0.620

## CCc1nnccc1F, C6H7FN2

16
CCc1nnccc1F C6H7FN2
H 1.4291 1.3588 1.4715
N -0.9286 -1.2811 0.2440
C -0.6751 0.9676 1.1034
H -1.5538 0.6631 1.6678
H 0.0018 -2.8107 -2.4624
F 0.6924 1.4812 -1.3416
C 0.4194 -0.7250 -2.0942
H -0.8766 1.9380 0.6508
N -0.7490 -2.2505 -0.6522
H 0.9386 -0.5265 -3.0189
C 0.2279 0.2435 -1.1490
H 0.7314 0.1036 2.4992
C 0.5387 1.0651 2.0263
C -0.1015 -1.9798 -1.7795
H 0.3675 1.8037 2.8070
C -0.4622 -0.0513 0.0278

Vibrational wavenumbers, cm⁻¹: 44, 120, 206, 218, 302, 336, 440, 473, 532, 590, 624, 750, 786, 798, 862, 886, 979, 991, 1042, 1077, 1093, 1125, 1211, 1223, 1299, 1302, 1360, 1407, 1417, 1481, 1490, 1508, 1516, 1597, 1646, 3044, 3068, 3113, 3129, 3135, 3201, 3227
Zero-point energy: 327 kJ/mol
Entropy at 298.15 K (vibrations below 60 cm^-1 counted as 60): 368.7 J/(mol K)
Rotational constants (GHz): 2.637, 1.522, 1.047

## CCc1nnn(C(F)(F)F)n1, C4H5F3N4

16
CCc1nnn(C(F)(F)F)n1 C4H5F3N4
N -1.0759 -0.9863 0.8468
H 2.5613 1.4528 -0.0261
H 2.4170 0.2528 -1.3118
C -1.9592 -2.1114 1.0056
C 0.6328 1.4435 -1.0072
H 2.6080 1.9595 -1.7168
N 0.1245 0.6567 1.3223
N -0.5535 -0.3073 1.8650
N -0.7791 -0.4964 -0.3531
F -1.9870 -2.4620 2.2700
C -0.0198 0.5359 -0.0291
F -1.5325 -3.1206 0.2711
H 0.3808 2.4697 -0.7415
H 0.2127 1.2400 -1.9899
C 2.1495 1.2657 -1.0157
F -3.1796 -1.7926 0.6104

Vibrational wavenumbers, cm⁻¹: 12, 31, 85, 157, 174, 232, 339, 348, 404, 437, 470, 594, 607, 685, 698, 769, 792, 805, 991, 995, 1075, 1090, 1107, 1163, 1226, 1250, 1264, 1287, 1335, 1352, 1411, 1420, 1430, 1489, 1508, 1513, 1567, 3051, 3070, 3118, 3134, 3140
Zero-point energy: 285 kJ/mol
Entropy at 298.15 K (vibrations below 60 cm^-1 counted as 60): 413.0 J/(mol K)
Rotational constants (GHz): 2.819, 0.627, 0.588